# Electron affinities of radicals (computed, gas phase, 298.15 K, machine-learned potential, ±0.4 kcal/mol)

radical,anion,electron affinity (kcal/mol)
[NH]CC1NC1CF,[NH-]CC1NC1CF,30.7
NCC1[N]C1CF,NCC1[N-]C1CF,34.7
[NH]C1NC1O,[NH-]C1NC1O,36.1
[NH]C1NC1CO,[NH-]C1NC1CO,37.0
Nc1ccc(C2[N]C2c2ccco2)cc1,Nc1ccc(C2[N-]C2c2ccco2)cc1,37.2
[NH]CC1NC1c1ccc(C(F)(F)F)cc1,[NH-]CC1NC1c1ccc(C(F)(F)F)cc1,38.3
NC1[N]C1CO,NC1[N-]C1CO,38.5
NC1[N]C1O,NC1[N-]C1O,39.1
NC1[N]C1S,NC1[N-]C1S,39.5
[NH]c1ccc(C2NC2c2ccco2)cc1,[NH-]c1ccc(C2NC2c2ccco2)cc1,40.5
NCC1[N]C1c1ccc(C(F)(F)F)cc1,NCC1[N-]C1c1ccc(C(F)(F)F)cc1,42.6
O=C(O)[C]1NC1S,O=C(O)[C-]1NC1S,47.6
O=C(O)[C]1NC1Cl,O=C(O)[C-]1NC1Cl,48.5
NC1NC1[S],NC1NC1[S-],54.3
NC1NC1C[O],NC1NC1C[O-],55.5
O=C(O)C1[N]C1S,O=C(O)C1[N-]C1S,59.0
O=C(O)C1NC1[S],O=C(O)C1NC1[S-],69.1
[O]C(=O)C1NC1S,O=C([O-])C1NC1S,94.5
[O]C(=O)C1NC1Cl,O=C([O-])C1NC1Cl,95.3